Computed conformers (isolated molecules, atoms numbered as in the SMILES, hydrogens last, ±0.1 kcal/mol):

CC(=O)CC(=O)CCC(=O)c1ccc(C)cc1:

conformer,shape,relative energy (kcal/mol)
1,C1-C2-C4-C5 82°; C2-C4-C5-O6 -108°; C4-C5-C7-C8 -151°; C5-C7-C8-C9 64°; C7-C8-C9-O10 -4°,0.00
2,C1-C2-C4-C5 -83°; C2-C4-C5-O6 110°; C4-C5-C7-C8 153°; C5-C7-C8-C9 -64°; C7-C8-C9-O10 1°,0.00
3,C1-C2-C4-C5 68°; C2-C4-C5-O6 -1°; C4-C5-C7-C8 140°; C5-C7-C8-C9 -63°; C7-C8-C9-O10 4°,0.94
4,C1-C2-C4-C5 -176°; C2-C4-C5-O6 118°; C4-C5-C7-C8 -136°; C5-C7-C8-C9 65°; C7-C8-C9-O10 -2°,1.09
5,C1-C2-C4-C5 60°; C2-C4-C5-O6 9°; C4-C5-C7-C8 -149°; C5-C7-C8-C9 66°; C7-C8-C9-O10 0°,2.20

C#CC[C@@H]1COC(=O)[C@@H]1C(F)(F)F:

conformer,shape,relative energy (kcal/mol)
1,C2-C3-C4-C5 -65°; C7-C9-C10-F11 -51°,0.00
2,C2-C3-C4-C5 -171°; C7-C9-C10-F11 177°,1.22
3,C2-C3-C4-C5 50°; C7-C9-C10-F11 -53°,1.80
4,C2-C3-C4-C5 -165°; C7-C9-C10-F11 65°,3.14
5,C2-C3-C4-C5 44°; C7-C9-C10-F11 -177°,3.15

C#CC[C@@H]1COC(=O)[C@H]1C(F)(F)F:

conformer,shape,relative energy (kcal/mol)
1,C2-C3-C4-C5 63°; C7-C9-C10-F11 55°,0.00
2,C2-C3-C4-C5 176°; C7-C9-C10-F11 178°,0.87
3,C2-C3-C4-C5 -65°; C7-C9-C10-F11 59°,0.88
4,C2-C3-C4-C5 -165°; C7-C9-C10-F11 177°,3.88

CC(=O)N[C@@H](F)Cc1ccc([N+](=O)[O-])cc1:

conformer,shape,relative energy (kcal/mol)
1,C1-C2-N4-C5 -174°; C2-N4-C5-F6 92°; N4-C5-C7-C8 -52°; C5-C7-C8-C9 100°; C10-C11-N12-O13 179°,0.00
2,C1-C2-N4-C5 -177°; C2-N4-C5-F6 102°; N4-C5-C7-C8 60°; C5-C7-C8-C9 62°; C10-C11-N12-O13 -178°,1.16
3,C1-C2-N4-C5 15°; C2-N4-C5-F6 73°; N4-C5-C7-C8 -53°; C5-C7-C8-C9 103°; C10-C11-N12-O13 -179°,1.40
4,C1-C2-N4-C5 175°; C2-N4-C5-F6 156°; N4-C5-C7-C8 -53°; C5-C7-C8-C9 96°; C10-C11-N12-O13 177°,1.55
5,C1-C2-N4-C5 14°; C2-N4-C5-F6 73°; N4-C5-C7-C8 177°; C5-C7-C8-C9 81°; C10-C11-N12-O13 179°,2.02

COP(OC)OCc1ccncc1:

conformer,shape,relative energy (kcal/mol)
1,C1-O2-P3-O4 171°; O2-P3-O4-C5 -72°; O2-P3-O6-C7 -43°; P3-O6-C7-C8 95°; O6-C7-C8-C9 47°,0.00
2,C1-O2-P3-O4 -172°; O2-P3-O4-C5 73°; O2-P3-O6-C7 44°; P3-O6-C7-C8 -94°; O6-C7-C8-C9 -51°,0.02
3,C1-O2-P3-O4 174°; O2-P3-O4-C5 -75°; O2-P3-O6-C7 -52°; P3-O6-C7-C8 161°; O6-C7-C8-C9 9°,0.39
4,C1-O2-P3-O4 180°; O2-P3-O4-C5 -45°; O2-P3-O6-C7 -167°; P3-O6-C7-C8 153°; O6-C7-C8-C9 6°,0.47
5,C1-O2-P3-O4 -46°; O2-P3-O4-C5 180°; O2-P3-O6-C7 87°; P3-O6-C7-C8 150°; O6-C7-C8-C9 174°,0.50

C=CCCC(=O)/C=C/CCl:

conformer,shape,relative energy (kcal/mol)
1,C1-C2-C3-C4 117°; C2-C3-C4-C5 178°; C3-C4-C5-O6 -3°; C4-C5-C7-C8 -179°; C7-C8-C9-Cl10 0°,0.00
2,C1-C2-C3-C4 -114°; C2-C3-C4-C5 -70°; C3-C4-C5-O6 -6°; C4-C5-C7-C8 -3°; C7-C8-C9-Cl10 -120°,0.01
3,C1-C2-C3-C4 114°; C2-C3-C4-C5 69°; C3-C4-C5-O6 9°; C4-C5-C7-C8 -2°; C7-C8-C9-Cl10 -121°,0.06
4,C1-C2-C3-C4 117°; C2-C3-C4-C5 179°; C3-C4-C5-O6 -3°; C4-C5-C7-C8 2°; C7-C8-C9-Cl10 121°,0.10
5,C1-C2-C3-C4 0°; C2-C3-C4-C5 180°; C3-C4-C5-O6 0°; C4-C5-C7-C8 -180°; C7-C8-C9-Cl10 0°,0.12